Enthalpies of homolysis of CCOCS (computed, isolated molecules, 298.15 K, ±1.7 kJ/mol):

bond: radicals formed; enthalpy of homolysis (kJ/mol)
C-H: [CH2]COCS + hydrogen atom ([H]); 429
C-H: C[CH]OCS + hydrogen atom ([H]); 403
C-H: CCO[CH]S + hydrogen atom ([H]); 394
C-C: methyl radical ([CH3]) + [CH2]OCS; 370
S-H: CCOC[S] + hydrogen atom ([H]); 364
C-O: ethyl radical ([CH2]C) + [O]CS; 360
C-O: CC[O] + [CH2]S; 337
C-S: [CH2]OCC + sulfanyl radical ([SH]); 303